**Calculated bond lengths and angles (isolated molecules, atoms numbered as in the SMILES, hydrogens last)**

c1ccc(O[C@H]2CCC[C@@H]3N[C@@H]3C2)cc1

| bond | length (Å) |
| --- | --- |
| C1:C2 | 1.386 |
| C2:C3 | 1.395 |
| C3:C4 | 1.394 |
| C4-O5 | 1.360 |
| O5-C6 | 1.433 |
| C6-C7 | 1.521 |
| C7-C8 | 1.524 |
| C8-C9 | 1.522 |
| C9-C10 | 1.508 |
| C10-N11 | 1.473 |
| N11-C12 | 1.474 |
| C12-C13 | 1.507 |
| C4:C14 | 1.397 |
| C14:C15 | 1.385 |
| C15:C1 | 1.394 |
| C13-C6 | 1.517 |
| C12-C10 | 1.479 |
| C1-H16 | 1.080 |
| C2-H17 | 1.081 |
| C3-H18 | 1.079 |
| C6-H19 | 1.092 |
| C7-H20 | 1.091 |
| C7-H21 | 1.094 |
| C8-H22 | 1.092 |
| C8-H23 | 1.091 |
| C9-H24 | 1.093 |
| C9-H25 | 1.094 |
| C10-H26 | 1.085 |
| N11-H27 | 1.012 |
| C12-H28 | 1.085 |
| C13-H29 | 1.093 |
| C13-H30 | 1.092 |
| C14-H31 | 1.081 |
| C15-H32 | 1.081 |

| angle | value (degrees) |
| --- | --- |
| C2-C1-C15 | 119.1 |
| C1-C2-C3 | 121.1 |
| C2-C3-C4 | 119.4 |
| C3-C4-O5 | 125.1 |
| C3-C4-C14 | 119.6 |
| O5-C4-C14 | 115.2 |
| C4-O5-C6 | 118.7 |
| O5-C6-C7 | 109.6 |
| O5-C6-C13 | 104.1 |
| C7-C6-C13 | 114.5 |
| C6-C7-C8 | 114.4 |
| C7-C8-C9 | 115.3 |
| C8-C9-C10 | 116.6 |
| C9-C10-N11 | 118.5 |

O=CN(Cc1ccc(F)cc1)CC(F)(F)F

| bond | length (Å) |
| --- | --- |
| O1=C2 | 1.211 |
| C2-N3 | 1.364 |
| N3-C4 | 1.462 |
| C4-C5 | 1.505 |
| C5:C6 | 1.392 |
| C6:C7 | 1.393 |
| C7:C8 | 1.381 |
| C8-F9 | 1.342 |
| C8:C10 | 1.386 |
| C10:C11 | 1.388 |
| N3-C12 | 1.436 |
| C12-C13 | 1.515 |
| C13-F14 | 1.336 |
| C13-F15 | 1.339 |
| C13-F16 | 1.333 |
| C11:C5 | 1.397 |
| C2-H17 | 1.100 |
| C4-H18 | 1.087 |
| C4-H19 | 1.088 |
| C6-H20 | 1.082 |
| C7-H21 | 1.080 |
| C10-H22 | 1.080 |
| C11-H23 | 1.083 |
| C12-H24 | 1.089 |
| C12-H25 | 1.091 |

| angle | value (degrees) |
| --- | --- |
| O1-C2-N3 | 124.9 |
| C2-N3-C4 | 119.5 |
| C2-N3-C12 | 120.2 |
| C4-N3-C12 | 119.5 |
| N3-C4-C5 | 111.9 |
| C4-C5-C6 | 120.9 |
| C4-C5-C11 | 119.9 |
| C6-C5-C11 | 119.1 |
| C5-C6-C7 | 121.0 |
| C6-C7-C8 | 118.3 |
| C7-C8-F9 | 118.9 |
| C7-C8-C10 | 122.4 |
| F9-C8-C10 | 118.7 |
| C8-C10-C11 | 118.5 |

Cc1c(Cc2c[nH]cn2)c(F)cc(C#N)c1SC/C=N/O

| bond | length (Å) |
| --- | --- |
| C1-C2 | 1.501 |
| C2:C3 | 1.407 |
| C3-C4 | 1.508 |
| C4-C5 | 1.498 |
| C5:C6 | 1.367 |
| C6:N7 | 1.375 |
| N7:C8 | 1.352 |
| C8:N9 | 1.314 |
| C3:C10 | 1.388 |
| C10-F11 | 1.342 |
| C10:C12 | 1.379 |
| C12:C13 | 1.389 |
| C13-C14 | 1.435 |
| C14#N15 | 1.158 |
| C13:C16 | 1.404 |
| C16-S17 | 1.772 |
| S17-C18 | 1.836 |
| C18-C19 | 1.485 |
| C19=N20 | 1.275 |
| N20-O21 | 1.395 |
| C16:C2 | 1.404 |
| N9:C5 | 1.380 |
| C1-H22 | 1.089 |
| C1-H23 | 1.085 |
| C1-H24 | 1.093 |
| C4-H25 | 1.092 |
| C4-H26 | 1.089 |
| C6-H27 | 1.074 |
| N7-H28 | 1.003 |
| C8-H29 | 1.076 |
| C12-H30 | 1.079 |
| C18-H31 | 1.088 |
| C18-H32 | 1.087 |
| C19-H33 | 1.087 |
| O21-H34 | 0.971 |

| angle | value (degrees) |
| --- | --- |
| C1-C2-C3 | 118.8 |
| C1-C2-C16 | 121.6 |
| C3-C2-C16 | 119.6 |
| C2-C3-C4 | 122.6 |
| C2-C3-C10 | 118.3 |
| C4-C3-C10 | 119.1 |
| C3-C4-C5 | 115.5 |
| C4-C5-C6 | 127.0 |
| C4-C5-N9 | 123.0 |
| C6-C5-N9 | 109.8 |
| C5-C6-N7 | 105.7 |
| C6-N7-C8 | 107.3 |
| N7-C8-N9 | 111.7 |
| C8-N9-C5 | 105.6 |